Bonds broken and formed, calculated (isolated molecules, 298.15 K, bond dissociation enthalpies in kJ/mol, ±2 kJ/mol)

O=C(OCBr)OCc1ccco1 + water, O → 2-hydroxyfuran, Oc1ccco1 + COC(=O)OCBr
Broken: C-C in O=C(OCBr)OCc1ccco1 466.2, O-H in water, O 496.4
Formed: C-O in 2-hydroxyfuran, Oc1ccco1 493.6, C-H in COC(=O)OCBr 420.0
ΔH = 962.6 - 913.6 = 49.0 kJ/mol

O=C(OCCCO)OC[N+](=O)[O-] + hydrogen peroxide, OO → O=[N+]([O-])COO + O=C(O)OCCCO
Broken: O-C in O=C(OCCCO)OC[N+](=O)[O-] 417.9, O-O in hydrogen peroxide, OO 209.5
Formed: O-O in O=[N+]([O-])COO 194.1, C-O in O=C(O)OCCCO 466.8
ΔH = 627.4 - 660.9 = -33.5 kJ/mol

O=C(OCF)OCC1CCC1 + hydrogen fluoride, F → FCF + O=C(O)OCC1CCC1
Broken: C-O in O=C(OCF)OCC1CCC1 394.4, F-H in hydrogen fluoride, F 570.3
Formed: C-F in FCF 500.5, O-H in O=C(O)OCC1CCC1 459.9
ΔH = 964.7 - 960.4 = 4.3 kJ/mol